**Proton affinities, calculated (gas phase, 298.15 K, machine-learned potential, ±1.8 kJ/mol)**

[C-]#[N+]CC(=O)O:

ion formed,atom,proton affinity (kJ/mol)
[C-]#[N+]CC(O)=[OH+],O,750.2
[C-]#[N+]CC(=O)[OH2+],O,662.6

[C-]#[N+]CC(=O)OC:

ion formed,atom,proton affinity (kJ/mol)
[C-]#[N+]CC(=[OH+])OC,O,784.9
[C-]#[N+]CC(=O)[OH+]C,O,701.3

[C-]#[N+]CCCO:

ion formed,atom,proton affinity (kJ/mol)
[C-]#[N+]CCC[OH2+],O,785.2

[C-]#[N+]CCN:

ion formed,atom,proton affinity (kJ/mol)
[C-]#[N+]CC[NH3+],N,872.6